**Conformers (computed, isolated molecules, atoms numbered as in the SMILES, hydrogens last, ±0.4 kJ/mol)**

**C[C@H]1N[C@H](/N=N/C2CCNCC2)CCS1**

conformer	shape	energy above the lowest (kJ/mol)
1	N3-C4-N5-N6 137°; N5-N6-C7-C8 122°; C1 on C2 axial; N5 on C4 equatorial; N6 on C7 equatorial	0.0
2	N3-C4-N5-N6 -27°; N5-N6-C7-C8 117°; C1 on C2 axial; N5 on C4 equatorial; N6 on C7 equatorial	0.1
3	N3-C4-N5-N6 -27°; N5-N6-C7-C8 -121°; C1 on C2 axial; N5 on C4 equatorial; N6 on C7 equatorial	5.0
4	N3-C4-N5-N6 -24°; N5-N6-C7-C8 -79°; C1 on C2 axial; N5 on C4 equatorial; N6 on C7 equatorial	6.3

**C[C@H]1N[C@H](NN)[C@H]1[C@H](O)CC(C)(C)c1cnsn1**

conformer	shape	energy above the lowest (kJ/mol)
1	N3-C4-N5-N6 -167°; C4-N5-N6-H26 -145°; C4-C7-C8-O9 -65°; C7-C8-O9-H30 45°; C7-C8-C10-C11 -156°	0.0
2	N3-C4-N5-N6 70°; C4-N5-N6-H26 158°; C4-C7-C8-O9 -64°; C7-C8-O9-H30 36°; C7-C8-C10-C11 -169°	4.5
3	N3-C4-N5-N6 -166°; C4-N5-N6-H26 -143°; C4-C7-C8-O9 -64°; C7-C8-O9-H30 40°; C7-C8-C10-C11 -179°	6.0
4	N3-C4-N5-N6 64°; C4-N5-N6-H26 81°; C4-C7-C8-O9 -62°; C7-C8-O9-H30 30°; C7-C8-C10-C11 -178°	9.6
5	N3-C4-N5-N6 -43°; C4-N5-N6-H26 -89°; C4-C7-C8-O9 43°; C7-C8-O9-H30 -76°; C7-C8-C10-C11 -91°	10.3

**C[C@H]1N[C@H](NN)[C@@H]1[C@H](O)CC(C)(C)c1cnsn1**

conformer	shape	energy above the lowest (kJ/mol)
1	N3-C4-N5-N6 71°; C4-N5-N6-H26 29°; C4-C7-C8-O9 -61°; C7-C8-O9-H30 46°; C7-C8-C10-C11 -178°	0.0
2	N3-C4-N5-N6 63°; C4-N5-N6-H26 -37°; C4-C7-C8-O9 -151°; C7-C8-O9-H30 -177°; C7-C8-C10-C11 -76°	0.2
3	N3-C4-N5-N6 168°; C4-N5-N6-H26 89°; C4-C7-C8-O9 -58°; C7-C8-O9-H30 38°; C7-C8-C10-C11 -105°	1.4
4	N3-C4-N5-N6 70°; C4-N5-N6-H26 -157°; C4-C7-C8-O9 -163°; C7-C8-O9-H30 -54°; C7-C8-C10-C11 -161°; hydrogen bond N5-H···N18 2.25 Å	2.7
5	N3-C4-N5-N6 62°; C4-N5-N6-H26 81°; C4-C7-C8-O9 -60°; C7-C8-O9-H30 40°; C7-C8-C10-C11 -156°	5.5

**C[C@H]1N[C@@H](NN)[C@H]1[C@H](O)CC(C)(C)c1cnsn1**

conformer	shape	energy above the lowest (kJ/mol)
1	N3-C4-N5-N6 -71°; C4-N5-N6-H26 90°; C4-C7-C8-O9 37°; C7-C8-O9-H30 22°; C7-C8-C10-C11 173°; hydrogen bond N5-H···O9 2.20 Å; hydrogen bond O9-H···N3 2.01 Å	0.0
2	N3-C4-N5-N6 -67°; C4-N5-N6-H26 38°; C4-C7-C8-O9 37°; C7-C8-O9-H30 22°; C7-C8-C10-C11 -177°; hydrogen bond N5-H···O9 2.21 Å; hydrogen bond O9-H···N3 2.03 Å	5.0
3	N3-C4-N5-N6 -170°; C4-N5-N6-H26 -165°; C4-C7-C8-O9 -63°; C7-C8-O9-H30 61°; C7-C8-C10-C11 176°	10.1
4	N3-C4-N5-N6 -69°; C4-N5-N6-H26 83°; C4-C7-C8-O9 45°; C7-C8-O9-H30 172°; C7-C8-C10-C11 175°; hydrogen bond N5-H···O9 2.12 Å	10.1
5	N3-C4-N5-N6 -147°; C4-N5-N6-H26 -83°; C4-C7-C8-O9 -60°; C7-C8-O9-H30 66°; C7-C8-C10-C11 -174°	12.8

**C[C@H]1N[C@H](Oc2cnc([C@H](Cl)Br)c(/N=C/[C@@H]3CC[C@@H](N)S3)c2)CS1**

conformer	shape	energy above the lowest (kJ/mol)
1	N3-C4-O5-C6 70°; C4-O5-C6-C7 1°; N8-C9-C10-Cl11 85°; C9-C13-N14-C15 135°; N14-C15-C16-C17 -1°	0.0
2	N3-C4-O5-C6 165°; C4-O5-C6-C7 4°; N8-C9-C10-Cl11 30°; C9-C13-N14-C15 -125°; N14-C15-C16-C17 -121°	0.4
3	N3-C4-O5-C6 71°; C4-O5-C6-C7 177°; N8-C9-C10-Cl11 -120°; C9-C13-N14-C15 -124°; N14-C15-C16-C17 0°	1.5
4	N3-C4-O5-C6 167°; C4-O5-C6-C7 -179°; N8-C9-C10-Cl11 -114°; C9-C13-N14-C15 -97°; N14-C15-C16-C17 -124°	2.2
5	N3-C4-O5-C6 71°; C4-O5-C6-C7 -3°; N8-C9-C10-Cl11 -119°; C9-C13-N14-C15 127°; N14-C15-C16-C17 -1°	2.9

**C[C@H]1N[C@H](Oc2cnc([C@H](Cl)Br)c(/N=C\[C@@H]3CC[C@H](N)S3)c2)CS1**

conformer	shape	energy above the lowest (kJ/mol)
1	N3-C4-O5-C6 59°; C4-O5-C6-C7 -162°; N8-C9-C10-Cl11 90°; C9-C13-N14-C15 123°; N14-C15-C16-C17 -133°	0.0
2	N3-C4-O5-C6 60°; C4-O5-C6-C7 -166°; N8-C9-C10-Cl11 -123°; C9-C13-N14-C15 114°; N14-C15-C16-C17 -134°	4.8
3	N3-C4-O5-C6 73°; C4-O5-C6-C7 173°; N8-C9-C10-Cl11 -117°; C9-C13-N14-C15 -103°; N14-C15-C16-C17 -109°	9.7
4	N3-C4-O5-C6 71°; C4-O5-C6-C7 176°; N8-C9-C10-Cl11 -117°; C9-C13-N14-C15 -103°; N14-C15-C16-C17 -111°	11.8
5	N3-C4-O5-C6 166°; C4-O5-C6-C7 3°; N8-C9-C10-Cl11 -125°; C9-C13-N14-C15 110°; N14-C15-C16-C17 -141°	12.4